## Bond dissociation enthalpies (calculated, gas phase, 298.15 K, ±0.02 eV)

### CC(=O)C1CNC(=O)C1

| bond | radicals formed | bond dissociation enthalpy (eV) |
| --- | --- | --- |
| C-C | methyl radical ([CH3]) + O=[C]C1CNC(=O)C1 | 3.707 |
| C-C | acetyl radical (C[C]=O) + O=C1C[CH]CN1 | 3.496 |
| C-H | [CH2]C(=O)C1CNC(=O)C1 + hydrogen atom ([H]) | 4.175 |
| C-H | CC(=O)[C]1CNC(=O)C1 + hydrogen atom ([H]) | 3.814 |
| C-H | CC(=O)C1[CH]NC(=O)C1 + hydrogen atom ([H]) | 4.042 |
| N-H | CC(=O)C1C[N]C(=O)C1 + hydrogen atom ([H]) | 4.676 |
| C-H | CC(=O)C1[CH]C(=O)NC1 + hydrogen atom ([H]) | 4.147 |

### CC(=O)N1CC(C(=O)O)CC1=O

| bond | radicals formed | bond dissociation enthalpy (eV) |
| --- | --- | --- |
| C-C | methyl radical ([CH3]) + O=[C]N1CC(C(=O)O)CC1=O | 3.970 |
| C-N | acetyl radical (C[C]=O) + O=C1CC(C(=O)O)C[N]1 | 4.307 |
| C-C | CC(=O)N1C[CH]CC1=O + O=[C]O | 3.867 |
| C-O | CC(=O)N1CC([C]=O)CC1=O + hydroxyl radical ([OH]) | 4.773 |
| C-H | [CH2]C(=O)N1CC(C(=O)O)CC1=O + hydrogen atom ([H]) | 4.249 |
| C-H | CC(=O)N1[CH]C(C(=O)O)CC1=O + hydrogen atom ([H]) | 4.106 |
| C-H | CC(=O)N1C[C](C(=O)O)CC1=O + hydrogen atom ([H]) | 3.925 |
| O-H | CC(=O)N1CC(C([O])=O)CC1=O + hydrogen atom ([H]) | 4.796 |
| C-H | CC(=O)N1CC(C(=O)O)[CH]C1=O + hydrogen atom ([H]) | 4.133 |